**Reaction thermochemistry (calculated, isolated molecules, 298.15 K, ±0.6 kcal/mol)**

{"reaction": "CS(=O)(=O)C1(NO)CC1 + ClCl → CS(=O)(=O)C1(NO)CC1Cl + Cl", "type": "chlorination of a saturated carbon", "reaction_enthalpy_kcal_per_mol": -25.8}
{"reaction": "CSCc1nn[nH]n1 + ClCl → CSC(Cl)c1nn[nH]n1 + Cl", "type": "chlorination of a saturated carbon", "reaction_enthalpy_kcal_per_mol": -25.2}
{"reaction": "N#CC1CCCCS1 + ClCl → N#CC1CC(Cl)CCS1 + Cl", "type": "chlorination of a saturated carbon", "reaction_enthalpy_kcal_per_mol": -30.4}
{"reaction": "CN(C)c1nnsn1 + ClCl → CN(CCl)c1nnsn1 + Cl", "type": "chlorination of a saturated carbon", "reaction_enthalpy_kcal_per_mol": -31.0}
{"reaction": "CC(C)(C)c1ccon1 + O[N+](=O)[O-] → CC(C)(C)c1cc([N+](=O)[O-])on1 + O", "type": "nitration of the aromatic ring with nitric acid", "reaction_enthalpy_kcal_per_mol": -22.4}
{"reaction": "C=CCNCC(C)C + C → C=CCNCCC + CC", "type": "exchange of groups with methane", "reaction_enthalpy_kcal_per_mol": 4.4}
{"reaction": "C#CCCCC(F)(F)F + ClCl → C#CCCC(Cl)C(F)(F)F + Cl", "type": "chlorination of a saturated carbon", "reaction_enthalpy_kcal_per_mol": -25.8}
{"reaction": "CN=C(C)CF + C → CF + CN=C(C)C", "type": "exchange of groups with methane", "reaction_enthalpy_kcal_per_mol": 3.7}